Relaxed molecules: computed positions (Å); atoms in no particular order

Positions:
C1 -0.126 -2.166 -1.122
C2 0.097 1.734 0.174
H3 -0.145 3.220 2.398
C4 -1.056 2.800 1.949
C5 0.711 -1.827 -0.063
C6 -0.703 3.941 -0.128
H7 2.227 -2.475 1.292
O8 0.745 -0.588 0.519
C9 1.621 -4.052 -0.049
N10 0.014 1.036 -1.119
H11 1.116 2.009 0.446
C12 -0.083 -3.462 -1.631
C13 -0.232 0.310 0.124
H14 -0.882 1.264 -1.543
N15 -0.945 2.652 0.505
H16 0.810 -5.409 -1.508
H17 0.218 4.418 0.240
H18 2.302 -4.779 0.372
H19 -0.785 -1.435 -1.561
H20 -1.249 0.004 0.342
H21 -1.248 1.829 2.401
C22 1.588 -2.768 0.472
H23 -1.888 3.462 2.179
H24 -1.540 4.605 0.075
H25 -0.732 -3.724 -2.455
C26 0.783 -4.408 -1.104
H27 -0.615 3.810 -1.205

Bonds of each atom but hydrogen, with their lengths:
C1: C5 1.392, C12 1.393, H19 1.078
C2: N10 1.472, H11 1.090, C13 1.462, N15 1.428
C4: H3 1.099, N15 1.456, H21 1.088, H23 1.088
C5: C1 1.392, O8 1.369, C22 1.393
C6: N15 1.456, H17 1.101, H24 1.088, H27 1.089
O8: C5 1.369, C13 1.385
C9: H18 1.081, C22 1.386, C26 1.394
N10: C2 1.472, C13 1.460, H14 1.017
C12: C1 1.393, H25 1.081, C26 1.387
C13: C2 1.462, O8 1.385, N10 1.460, H20 1.084
N15: C2 1.428, C4 1.456, C6 1.456
C22: C5 1.393, H7 1.080, C9 1.386
C26: C9 1.394, C12 1.387, H16 1.080

Aromatic bonds: C1:C5, C1:C12, C5:C22, C9:C22, C9:C26, C12:C26

SMILES: CN(C)[C@@H]1N[C@H]1Oc1ccccc1

Atoms in the order of the SMILES: C4, N15, C6, C2, N10, C13, O8, C5, C22, C9, C26, C12, C1

---

Positions:
C1 -0.107 -2.005 0.216
C2 0.202 0.317 -0.054
C3 -0.240 1.756 -0.149
H4 -0.718 -2.884 0.378
H5 -1.732 -0.582 0.279
O6 3.252 -1.300 -0.273
N7 1.199 -2.217 0.072
H8 3.403 -2.248 -0.198
H9 0.308 2.323 0.605
C10 -0.672 -0.741 0.162
H11 -3.900 2.314 0.255
C12 -2.858 2.146 0.140
N13 1.516 0.132 -0.200
C14 1.933 -1.123 -0.127
H15 0.089 2.142 -1.114
C16 -1.674 1.971 0.010

Bonds of each atom but hydrogen, with their lengths:
C1: H4 1.083, N7 1.331, C10 1.386
C2: C3 1.508, C10 1.389, N13 1.335
C3: C2 1.508, H9 1.091, H15 1.090, C16 1.459
O6: H8 0.963, C14 1.339
N7: C1 1.331, C14 1.332
C10: C1 1.386, C2 1.389, H5 1.078
C12: H11 1.062, C16 1.204
N13: C2 1.335, C14 1.324
C14: O6 1.339, N7 1.332, N13 1.324
C16: C3 1.459, C12 1.204

Triple bond: C12#C16
Aromatic bonds: C1:N7, C1:C10, C2:C10, C2:N13, N7:C14, N13:C14

SMILES: C#CCc1ccnc(O)n1

Atoms in the order of the SMILES: C12, C16, C3, C2, C10, C1, N7, C14, O6, N13

---

Positions:
O1 0.409 0.618 -2.422
C2 1.519 0.391 -1.575
C3 -2.058 -0.777 1.830
C4 -1.274 0.717 0.115
S5 3.046 1.067 -2.332
C6 0.300 -0.419 1.532
H7 2.472 2.203 -2.743
C8 -3.141 -1.414 2.522
N9 1.829 -0.988 -1.329
H10 2.076 -1.467 -2.184
H11 0.960 2.140 -0.496
C12 -0.742 -1.039 2.207
H13 0.617 0.243 -3.283
H14 1.322 -0.622 1.822
H15 -3.347 0.307 0.499
H16 -0.543 -1.720 3.022
C17 1.195 1.102 -0.260
H18 2.092 1.085 0.355
H19 -1.476 1.392 -0.705
H20 1.034 -1.454 -0.909
N21 -4.016 -1.932 3.077
C22 -2.324 0.106 0.781
C23 0.050 0.462 0.480

Bonds of each atom but hydrogen, with their lengths:
O1: C2 1.415, H13 0.962
C2: O1 1.415, S5 1.834, N9 1.435, C17 1.530
C3: C8 1.434, C12 1.394, C22 1.397
C4: H19 1.081, C22 1.385, C23 1.397
S5: C2 1.834, H7 1.337
C6: C12 1.388, H14 1.082, C23 1.395
C8: C3 1.434, N21 1.158
N9: C2 1.435, H10 1.011, H20 1.013
C12: C3 1.394, C6 1.388, H16 1.081
C17: C2 1.530, H11 1.090, H18 1.088, C23 1.506
N21: C8 1.158
C22: C3 1.397, C4 1.385, H15 1.080
C23: C4 1.397, C6 1.395, C17 1.506

Triple bond: C8#N21
Aromatic bonds: C3:C12, C3:C22, C4:C22, C4:C23, C6:C12, C6:C23

SMILES: N#Cc1ccc(C[C@@](N)(O)S)cc1

Atoms in the order of the SMILES: N21, C8, C3, C12, C6, C23, C17, C2, N9, O1, S5, C4, C22

---

Positions:
H1 -0.197 -2.411 -0.329
H2 -3.245 -1.516 1.324
C3 -2.468 -1.432 0.579
O4 -2.243 -2.611 -0.034
C5 -1.094 -2.715 -0.869
H6 0.023 0.264 1.881
H7 -2.244 0.596 1.023
O8 -1.022 0.087 -0.597
H9 2.138 1.429 2.406
C10 0.863 1.324 -1.234
H11 -1.024 -3.763 -1.139
H12 0.484 1.281 -2.245
C13 0.586 0.753 1.099
C14 1.783 1.405 1.386
C15 0.131 0.723 -0.214
C16 2.521 2.010 0.378
H17 3.450 2.510 0.609
C18 -1.920 -0.227 0.399
C19 2.056 1.963 -0.934
H20 -1.201 -2.103 -1.762
H21 2.623 2.429 -1.727

Bonds of each atom but hydrogen, with their lengths:
C3: H2 1.080, O4 1.348, C18 1.336
O4: C3 1.348, C5 1.424
C5: H1 1.090, O4 1.424, H11 1.084, H20 1.088
O8: C15 1.371, C18 1.377
C10: H12 1.081, C15 1.392, C19 1.386
C13: H6 1.081, C14 1.393, C15 1.390
C14: H9 1.080, C13 1.393, C16 1.388
C15: O8 1.371, C10 1.392, C13 1.390
C16: C14 1.388, H17 1.080, C19 1.393
C18: C3 1.336, H7 1.082, O8 1.377
C19: C10 1.386, C16 1.393, H21 1.081

Double bond: C3=C18
Aromatic bonds: C10:C15, C10:C19, C13:C14, C13:C15, C14:C16, C16:C19

SMILES: CO/C=C\Oc1ccccc1

Atoms in the order of the SMILES: C5, O4, C3, C18, O8, C15, C13, C14, C16, C19, C10